Calculated conformers of O=P(O)(O)OCCCCBr (gas phase, atoms numbered as in the SMILES, hydrogens last, ±0.1 kcal/mol):

{"conformer": "1", "shape": "O1-P2-O3-H11 -23°; O1-P2-O4-H12 -5°; O1-P2-O5-C6 -69°; P2-O5-C6-C7 67°; O5-C6-C7-C8 50°", "energy_above_the_lowest_kcal_per_mol": 0.00}
{"conformer": "2", "shape": "O1-P2-O3-H11 28°; O1-P2-O4-H12 29°; O1-P2-O5-C6 49°; P2-O5-C6-C7 -179°; O5-C6-C7-C8 -63°", "energy_above_the_lowest_kcal_per_mol": 0.62}
{"conformer": "3", "shape": "O1-P2-O3-H11 22°; O1-P2-O4-H12 27°; O1-P2-O5-C6 54°; P2-O5-C6-C7 -167°; O5-C6-C7-C8 65°", "energy_above_the_lowest_kcal_per_mol": 0.62}
{"conformer": "4", "shape": "O1-P2-O3-H11 178°; O1-P2-O4-H12 22°; O1-P2-O5-C6 54°; P2-O5-C6-C7 -122°; O5-C6-C7-C8 67°", "energy_above_the_lowest_kcal_per_mol": 0.80}
{"conformer": "5", "shape": "O1-P2-O3-H11 28°; O1-P2-O4-H12 25°; O1-P2-O5-C6 50°; P2-O5-C6-C7 -172°; O5-C6-C7-C8 64°", "energy_above_the_lowest_kcal_per_mol": 0.81}